Calculated reaction enthalpies from bond strengths (isolated molecules, 298.15 K, bond dissociation enthalpies in kJ/mol, ±2 kJ/mol)

COCC(CC=O)CCCO + N -> COCN + O=CCCCCCO
Broken: C-C in COCC(CC=O)CCCO 342.7, N-H in N 448.6
Formed: C-N in COCN 367.7, C-H in O=CCCCCCO 403.2
ΔH = 791.3 - 770.9 = 20.4 kJ/mol